Computed conformers (isolated molecules, atoms numbered as in the SMILES, hydrogens last, from a machine-learned potential, ±0.4 kJ/mol):

**C[C@@H](c1ccccc1)c1cccc2c1CC[C@@H]1CCNC[C@H]21**

{"conformer": "1", "shape": "C1-C2-C3-C4 87°; C1-C2-C9-C10 -13°; C16 on C17 axial; C13 on C22 equatorial", "energy_above_the_lowest_kj_per_mol": 0.0}
{"conformer": "2", "shape": "C1-C2-C3-C4 11°; C1-C2-C9-C10 -88°; C16 on C17 axial; C13 on C22 equatorial", "energy_above_the_lowest_kj_per_mol": 4.7}
{"conformer": "3", "shape": "C1-C2-C3-C4 -9°; C1-C2-C9-C10 112°; C16 on C17 axial; C13 on C22 equatorial", "energy_above_the_lowest_kj_per_mol": 7.2}
{"conformer": "4", "shape": "C1-C2-C3-C4 88°; C1-C2-C9-C10 -13°; C16 on C17 equatorial; C13 on C22 axial", "energy_above_the_lowest_kj_per_mol": 9.0}
{"conformer": "5", "shape": "C1-C2-C3-C4 172°; C1-C2-C9-C10 110°; C16 on C17 equatorial; C13 on C22 axial", "energy_above_the_lowest_kj_per_mol": 10.3}

**C[C@@H](c1ccccc1)c1cccc2c1CC[C@H]1CCNC[C@@H]21**

{"conformer": "1", "shape": "C1-C2-C3-C4 91°; C1-C2-C9-C10 -18°; C16 on C17 axial; C13 on C22 equatorial", "energy_above_the_lowest_kj_per_mol": 0.0}
{"conformer": "2", "shape": "C1-C2-C3-C4 9°; C1-C2-C9-C10 -88°; C16 on C17 axial; C13 on C22 equatorial", "energy_above_the_lowest_kj_per_mol": 6.2}
{"conformer": "3", "shape": "C1-C2-C3-C4 180°; C1-C2-C9-C10 102°; C16 on C17 axial; C13 on C22 equatorial", "energy_above_the_lowest_kj_per_mol": 7.3}
{"conformer": "4", "shape": "C1-C2-C3-C4 88°; C1-C2-C9-C10 -13°; C16 on C17 equatorial; C13 on C22 axial", "energy_above_the_lowest_kj_per_mol": 7.4}
{"conformer": "5", "shape": "C1-C2-C3-C4 169°; C1-C2-C9-C10 106°; C16 on C17 equatorial; C13 on C22 axial", "energy_above_the_lowest_kj_per_mol": 13.9}

**C[C@@H](c1ccccc1)c1cccc2c1CC[C@H]1CCNC[C@H]21**

{"conformer": "1", "shape": "C1-C2-C3-C4 90°; C1-C2-C9-C10 -20°; C16 on C17 equatorial; C13 on C22 equatorial", "energy_above_the_lowest_kj_per_mol": 0.0}
{"conformer": "2", "shape": "C1-C2-C3-C4 88°; C1-C2-C9-C10 -22°; C16 on C17 equatorial; C13 on C22 equatorial", "energy_above_the_lowest_kj_per_mol": 2.6}
{"conformer": "3", "shape": "C1-C2-C3-C4 179°; C1-C2-C9-C10 100°; C16 on C17 equatorial; C13 on C22 equatorial", "energy_above_the_lowest_kj_per_mol": 7.6}
{"conformer": "4", "shape": "C1-C2-C3-C4 -173°; C1-C2-C9-C10 -86°; C16 on C17 equatorial; C13 on C22 equatorial", "energy_above_the_lowest_kj_per_mol": 8.3}
{"conformer": "5", "shape": "C1-C2-C3-C4 -2°; C1-C2-C9-C10 99°; C16 on C17 equatorial; C13 on C22 equatorial", "energy_above_the_lowest_kj_per_mol": 10.0}

**S=C(CS)OCc1ccc(Cl)cc1**

{"conformer": "1", "shape": "S1-C2-C3-S4 95°; C2-C3-S4-H16 -64°; S1-C2-O5-C6 -7°; C2-O5-C6-C7 -76°; O5-C6-C7-C8 134°", "energy_above_the_lowest_kj_per_mol": 0.0}
{"conformer": "2", "shape": "S1-C2-C3-S4 -95°; C2-C3-S4-H16 65°; S1-C2-O5-C6 4°; C2-O5-C6-C7 176°; O5-C6-C7-C8 128°", "energy_above_the_lowest_kj_per_mol": 1.4}
{"conformer": "3", "shape": "S1-C2-C3-S4 93°; C2-C3-S4-H16 -66°; S1-C2-O5-C6 -3°; C2-O5-C6-C7 -178°; O5-C6-C7-C8 88°", "energy_above_the_lowest_kj_per_mol": 1.7}
{"conformer": "4", "shape": "S1-C2-C3-S4 94°; C2-C3-S4-H16 -65°; S1-C2-O5-C6 0°; C2-O5-C6-C7 85°; O5-C6-C7-C8 62°", "energy_above_the_lowest_kj_per_mol": 2.7}
{"conformer": "5", "shape": "S1-C2-C3-S4 112°; C2-C3-S4-H16 67°; S1-C2-O5-C6 -3°; C2-O5-C6-C7 -175°; O5-C6-C7-C8 81°", "energy_above_the_lowest_kj_per_mol": 2.7}

**C=C[C@@](N)(C#N)CS(C)(=O)=O**

{"conformer": "1", "shape": "C1-C2-C3-N4 -119°; C2-C3-N4-H15 -45°; C2-C3-C7-S8 78°; C3-C7-S8-C9 91°; hydrogen bond N4-H···O10 2.29 Å", "energy_above_the_lowest_kj_per_mol": 0.0}
{"conformer": "2", "shape": "C1-C2-C3-N4 -119°; C2-C3-N4-H15 55°; C2-C3-C7-S8 53°; C3-C7-S8-C9 161°; hydrogen bond N4-H···O11 2.13 Å", "energy_above_the_lowest_kj_per_mol": 2.3}
{"conformer": "3", "shape": "C1-C2-C3-N4 -126°; C2-C3-N4-H15 -63°; C2-C3-C7-S8 53°; C3-C7-S8-C9 -89°; hydrogen bond N4-H···O10 2.17 Å", "energy_above_the_lowest_kj_per_mol": 2.4}
{"conformer": "4", "shape": "C1-C2-C3-N4 -128°; C2-C3-N4-H15 -177°; C2-C3-C7-S8 -174°; C3-C7-S8-C9 -160°; hydrogen bond N4-H···O11 2.11 Å", "energy_above_the_lowest_kj_per_mol": 3.0}
{"conformer": "5", "shape": "C1-C2-C3-N4 -112°; C2-C3-N4-H15 58°; C2-C3-C7-S8 -47°; C3-C7-S8-C9 -54°", "energy_above_the_lowest_kj_per_mol": 3.7}

**CC(=O)N[C@@H]1C[C@@H](NC(=O)N2CCCCC2)CCC[C@H]1C**

{"conformer": "1", "shape": "C1-C2-N4-C5 178°; C2-N4-C5-C6 -75°; C6-C7-N8-C9 -156°; C7-N8-C9-O10 -11°; N8-C9-N11-C12 170°; hydrogen bond N8-H···O3 2.09 Å", "energy_above_the_lowest_kj_per_mol": 0.0}
{"conformer": "2", "shape": "C1-C2-N4-C5 177°; C2-N4-C5-C6 -74°; C6-C7-N8-C9 -157°; C7-N8-C9-O10 -9°; N8-C9-N11-C12 -1°; hydrogen bond N8-H···O3 2.12 Å", "energy_above_the_lowest_kj_per_mol": 17.4}
{"conformer": "3", "shape": "C1-C2-N4-C5 179°; C2-N4-C5-C6 -72°; C6-C7-N8-C9 -158°; C7-N8-C9-O10 -2°; N8-C9-N11-C12 166°; hydrogen bond N8-H···O3 2.21 Å", "energy_above_the_lowest_kj_per_mol": 21.2}
{"conformer": "4", "shape": "C1-C2-N4-C5 171°; C2-N4-C5-C6 -132°; C6-C7-N8-C9 -70°; C7-N8-C9-O10 -8°; N8-C9-N11-C12 -6°; hydrogen bond N4-H···O10 2.15 Å", "energy_above_the_lowest_kj_per_mol": 24.5}
{"conformer": "5", "shape": "C1-C2-N4-C5 -180°; C2-N4-C5-C6 -136°; C6-C7-N8-C9 -162°; C7-N8-C9-O10 12°; N8-C9-N11-C12 -27°", "energy_above_the_lowest_kj_per_mol": 25.7}